Reaction thermochemistry (computed, isolated molecules, 298.15 K, ±4 kJ/mol):

reaction: type | ΔH (kJ/mol) | ΔG (kJ/mol)
COc1ccc(CC(=O)NCC(C)=O)cc1 + NO (hydroxylamine) → COc1ccc(CC(=O)NCC(C)=NO)cc1 + O (water): oxime formation | -42 | -33
COc1ccc(CC(=O)NCC(C)=O)cc1 + C (methane) → CC(=O)CNC(C)=O + COc1ccc(C)cc1: exchange of groups with methane | 14 | -4